Enthalpies of isomers (computed, gas phase, 298.15 K)

**C14H18N4OS (±4 kJ/mol)**

isomer	ΔH relative to the lowest isomer listed (kJ/mol)
C[C@H](COc1cnnnc1)c1c2c(cn1C)CCCS2	153
NCc1ccc2nn[nH]c2c1SC1(C=O)CCCCC1	0
S[C@H]1CCCc2cnccc2[C@H]1CCCc1nnon1	145

**C8H12 (±0.8 kJ/mol)**

isomer	ΔH relative to the lowest isomer listed (kJ/mol)
CC#C/C=C(\C)CC	0
CC#C/C=C(/C)CC	0

**C2H3ClS (±0.9 kJ/mol)**

isomer	ΔH relative to the lowest isomer listed (kJ/mol)
CC(=S)Cl	0
Cl[C@H]1CS1	30

**C8H11NO2 (±0.9 kJ/mol)**

isomer	ΔH relative to the lowest isomer listed (kJ/mol)
C=C/C=N/OC(=O)CCC=C	0
C=C/C=N\OC(=O)CCC=C	3

**C7H10F3O3P (±3 kJ/mol)**

isomer	ΔH relative to the lowest isomer listed (kJ/mol)
CP(C)C(=O)CCC(=O)OC(F)(F)F	0
CP(C)[C@H]1COC(=O)[C@@H]1OC(F)(F)F	22

**C14H15NO2 (±1.1 kJ/mol)**

isomer	ΔH relative to the lowest isomer listed (kJ/mol)
C#C[C@@H]1CC[C@@H](c2ccc([N+](=O)[O-])cc2)CC1	1
C#C[C@@H]1CC[C@H](c2ccc([N+](=O)[O-])cc2)CC1	0